**Conformers, calculated (isolated molecules, atoms numbered as in the SMILES, hydrogens last, ±0.004 eV)**

**O=C(NC1CCCC1)[C@H]1CC[C@H]2CCSC[C@H]2C1**

conformer,shape,energy above the lowest (eV)
1,O1-C2-N3-C4 2°; C2-N3-C4-C5 -77°; O1-C2-C9-C10 0°; C2 on C9 axial; C13 on C12 equatorial; C16 on C17 axial; C11 on C12 axial; C18 on C17 equatorial,0.000
2,O1-C2-N3-C4 0°; C2-N3-C4-C5 -171°; O1-C2-C9-C10 -64°,0.187
3,O1-C2-N3-C4 3°; C2-N3-C4-C5 -77°; O1-C2-C9-C10 -63°,0.187
4,O1-C2-N3-C4 0°; C2-N3-C4-C5 -76°; O1-C2-C9-C10 174°,0.230
5,O1-C2-N3-C4 -2°; C2-N3-C4-C5 157°; O1-C2-C9-C10 11°,0.236

**O=C(NC1CCCC1)[C@H]1CC[C@@H]2CCSC[C@H]2C1**

conformer,shape,energy above the lowest (eV)
1,O1-C2-N3-C4 -3°; C2-N3-C4-C5 -74°; O1-C2-C9-C10 -53°,0.000
2,O1-C2-N3-C4 2°; C2-N3-C4-C5 -173°; O1-C2-C9-C10 -68°,0.001
3,O1-C2-N3-C4 -2°; C2-N3-C4-C5 -65°; O1-C2-C9-C10 -60°,0.018
4,O1-C2-N3-C4 -2°; C2-N3-C4-C5 -81°; O1-C2-C9-C10 -63°,0.022
5,O1-C2-N3-C4 2°; C2-N3-C4-C5 168°; O1-C2-C9-C10 -66°,0.031

**O=C(NC1CCCC1)[C@H]1CC[C@@H]2CCSC[C@@H]2C1**

conformer,shape,energy above the lowest (eV)
1,O1-C2-N3-C4 1°; C2-N3-C4-C5 -75°; O1-C2-C9-C10 -55°; C2 on C9 equatorial; C13 on C12 equatorial; C16 on C17 axial; C11 on C12 axial; C18 on C17 equatorial,0.000
2,O1-C2-N3-C4 -3°; C2-N3-C4-C5 173°; O1-C2-C9-C10 -55°; C2 on C9 equatorial; C13 on C12 equatorial; C16 on C17 axial; C11 on C12 axial; C18 on C17 equatorial,0.001
3,O1-C2-N3-C4 1°; C2-N3-C4-C5 77°; O1-C2-C9-C10 -63°; C2 on C9 equatorial; C13 on C12 equatorial; C16 on C17 axial; C11 on C12 axial; C18 on C17 equatorial,0.001
4,O1-C2-N3-C4 2°; C2-N3-C4-C5 93°; O1-C2-C9-C10 -52°; C2 on C9 equatorial; C13 on C12 equatorial; C16 on C17 axial; C11 on C12 axial; C18 on C17 equatorial,0.005
5,O1-C2-N3-C4 -1°; C2-N3-C4-C5 -76°; O1-C2-C9-C10 62°; C2 on C9 equatorial; C13 on C12 equatorial; C16 on C17 axial; C11 on C12 axial; C18 on C17 equatorial,0.045